## Geometry (calculated, gas phase, Å, at the energy minimum)

19
C5H10N2O2
H -0.1384 2.8305 1.1448
H 2.1449 2.0515 0.3436
H -3.2730 0.1864 -0.0608
H 0.1251 1.7887 -1.0902
N 0.8260 -2.3836 -0.1139
C 1.4174 1.3129 0.6410
H 0.2010 -1.5940 -1.9008
H -0.4183 1.1839 1.8760
C 0.2076 1.1354 -0.2305
N -0.2758 -0.1992 -0.4213
H -0.0565 -2.8548 0.0347
H 1.5649 -0.7490 -1.1531
H 1.1870 -2.1063 0.7884
O -2.3780 0.5430 -0.0539
H 1.8266 0.4259 1.1006
C 0.0687 1.7726 1.1152
C -1.5948 -0.5036 -0.4023
O -2.0493 -1.6008 -0.6584
C 0.6149 -1.2394 -0.9591

Structure: NCN(C(=O)O)C1CC1

24
C8H11N3O2
H -2.1728 -0.4217 -0.7934
C -0.2258 0.1654 -0.1310
C -0.7649 -1.3782 2.1463
N 1.8715 -0.1552 -2.6155
H 1.1885 -0.7734 2.8044
H -0.1003 -0.7739 -2.5131
O -0.0026 2.8258 -0.1495
H 1.6560 0.5862 0.8001
C 0.3315 2.2272 -1.3152
H -1.9817 -2.3499 3.4479
N -1.0074 -2.1945 3.2514
C -1.4359 -0.5086 -0.0068
C -1.7027 -1.2776 1.1165
H -0.5036 -1.9312 4.0813
H -2.6474 -1.7986 1.2016
C 0.4693 0.1518 -2.5190
H 0.1849 0.7447 -3.3823
C 0.7156 0.0599 0.8884
C 0.4481 -0.6981 2.0188
H 0.2189 3.7541 -0.2808
O 0.8114 2.8365 -2.2490
H 2.1851 -0.6888 -1.8160
H 2.4097 0.6995 -2.6640
N 0.0547 0.8987 -1.3211

Structure: NCN(C(=O)O)c1ccc(N)cc1

14
C3H6N2O3
C -1.0433 0.5308 0.4845
O 0.3379 -1.5613 1.4478
H -0.3897 1.0522 -1.9217
H 1.5462 -1.5064 -1.3086
H -1.5907 1.1670 -0.2080
O 1.0237 -0.3254 -2.3590
N -0.0477 -0.1998 -0.3305
N -0.5166 1.3172 1.5540
H 0.1293 2.0215 1.2291
C 0.6092 -1.2849 0.3123
C 0.2139 0.1941 -1.6078
H -1.7232 -0.2089 0.8943
O 1.5023 -1.9240 -0.4161
H -0.0513 0.7281 2.2297

Structure: NCN(C=O)C(=O)O

18
C4H8N2O4
C 0.2219 1.5914 -0.2039
N 0.2360 0.1749 -0.6072
H 2.0650 -0.1210 0.3151
O -1.5877 0.4728 -1.8940
H -0.3498 2.1329 -0.9479
H 1.2547 1.9316 -0.2429
O 1.0523 -1.0226 2.4291
H -1.2738 1.6043 1.1816
H -0.5857 -2.2443 0.2234
O -0.8871 -1.6153 -1.4471
C 1.1871 -0.7047 0.0545
H 0.2177 1.3983 1.8325
O -0.3647 -2.1830 1.1734
C 0.6334 -1.3126 1.3407
H 1.4698 -1.5001 -0.6333
C -0.7484 -0.4054 -1.3178
N -0.3019 1.8670 1.1027
H -2.2388 -0.0642 -2.3587

Structure: NCN(CC(=O)O)C(=O)O

15
C3H7ClN2O2
C -1.0087 1.0273 0.1657
H 1.6109 0.7873 0.8166
N 1.6957 -0.0501 -1.0641
O -0.2276 2.1009 -0.0958
Cl -0.9876 -2.2589 -0.9390
H -0.8424 2.8252 -0.2564
H 1.4392 0.8134 -1.5207
H -1.9590 -1.1321 0.8900
H 1.5635 -0.9749 0.7780
O -2.2144 1.0691 0.1448
H -0.4138 -1.9448 1.3136
N -0.2519 -0.0697 0.4708
C 1.2100 -0.0707 0.2870
H 1.3150 -0.8182 -1.5987
C -0.9289 -1.3036 0.6081

Structure: NCN(CCl)C(=O)O

12
C2H6N2O2
H -1.4417 2.3881 1.3411
N 0.2934 0.6116 -0.3982
C -0.7620 0.9607 0.3653
H 1.5030 -1.5670 0.6512
H -0.1126 -1.8005 0.7733
H -0.5064 -1.0163 -1.3844
C 0.4178 -0.7608 -0.8734
O -1.7030 0.2435 0.6241
O -0.6502 2.2326 0.8157
H 1.2261 -0.7668 -1.6002
N 0.6636 -1.7679 0.1260
H 1.0720 1.2427 -0.4405

Structure: NCNC(=O)O